Calculated reaction enthalpies from bond strengths (gas phase, 298.15 K, bond dissociation enthalpies in kJ/mol, machine-learned potential, ±2 kJ/mol)

O=C(O)CCSCBr + methane (C) -> bromomethane (CBr) + CSCCC(=O)O; broken Br-C in O=C(O)CCSCBr 262.0, C-H in methane (C) 438.0; formed Br-C in bromomethane (CBr) 293.5, C-H in CSCCC(=O)O 390.8; ΔH 700.0 - 684.3 = 15.7 kJ/mol

O=CCSCC1CC1 + methane (C) -> CCSCC1CC1 + formaldehyde (C=O); broken C-C in O=CCSCC1CC1 324.2, C-H in methane (C) 438.0; formed C-C in CCSCC1CC1 344.4, C-H in formaldehyde (C=O) 368.5; ΔH 762.2 - 712.9 = 49.3 kJ/mol

O=CCSCCCl + chloromethane (CCl) -> CSCC=O + ClCCCl; broken S-C in O=CCSCCCl 310.5, C-Cl in chloromethane (CCl) 349.7; formed S-C in CSCC=O 314.3, C-Cl in ClCCCl 350.0; ΔH 660.2 - 664.3 = -4.1 kJ/mol

O=CCSCCl + hydrogen peroxide (OO) -> water (O) + O=CCSC(O)Cl; broken H-C in O=CCSCCl 392.5, O-O in hydrogen peroxide (OO) 209.5; formed H-O in water (O) 496.4, C-O in O=CCSC(O)Cl 389.3; ΔH 602.0 - 885.7 = -283.7 kJ/mol